Tautomers (calculated, isolated molecules, 298.15 K, from a machine-learned potential, ±1.9 kJ/mol):

tautomer A: tautomer B | ΔH (A to B) (kJ/mol) | ΔG (A to B) (kJ/mol)
CC(O)=CC=C(O)N(C)C: CC(=O)CCC(=O)N(C)C | -123 | -128
C=C(O)CCC(=O)N(C)C: CC(=O)CCC(=O)N(C)C | -43 | -47
CC(O)=CCC(=O)N(C)C: CC(=O)CCC(=O)N(C)C | -35 | -38
CC(=O)CC=C(O)N(C)C: CC(=O)CCC(=O)N(C)C | -88 | -94